Bond dissociation enthalpies (calculated, gas phase, 298.15 K, some bonds left out, ±0.5 kcal/mol)

**CCCCC(F)Br**

| bond | radicals formed | bond dissociation enthalpy (kcal/mol) |
| --- | --- | --- |
| C-C | [CH3] + [CH2]CCC(F)Br | 89.4 |
| C-C | [CH2]C + [CH2]CC(F)Br | 89.0 |
| C-C | [CH2]CC + [CH2]C(F)Br | 88.9 |
| C-C | [CH2]CCC + F[CH]Br | 93.0 |
| C-F | CCCC[CH]Br + [F] | 111.9 |
| C-Br | CCCC[CH]F + [Br] | 71.0 |
| C-H | [CH2]CCCC(F)Br + [H] | 101.6 |
| C-H | C[CH]CCC(F)Br + [H] | 98.5 |
| C-H | CC[CH]CC(F)Br + [H] | 99.5 |
| C-H | CCC[CH]C(F)Br + [H] | 97.7 |
| C-H | CCCC[C](F)Br + [H] | 98.3 |

**CSc1cnccc1C=O**

| bond | radicals formed | bond dissociation enthalpy (kcal/mol) |
| --- | --- | --- |
| C-S | [CH3] + O=Cc1ccncc1[S] | 67.5 |
| C-S | C[S] + O=Cc1[c]cncc1 | 87.0 |
| C-C | CSc1[c]ccnc1 + [CH]=O | 94.5 |
| C-H | [CH2]Sc1cnccc1C=O + [H] | 94.3 |
| C-H | CSc1[c]nccc1C=O + [H] | 105.3 |
| C-H | CSc1cn[c]cc1C=O + [H] | 108.1 |
| C-H | CSc1cnc[c]c1C=O + [H] | 115.0 |
| C-H | CSc1cnccc1[C]=O + [H] | 90.8 |

**NCCC(=O)CCO**

| bond | radicals formed | bond dissociation enthalpy (kcal/mol) |
| --- | --- | --- |
| C-N | [NH2] + [CH2]CC(=O)CCO | 86.9 |
| C-C | [CH2]N + [CH2]C(=O)CCO | 78.1 |
| C-C | [CH2]CN + O=[C]CCO | 86.7 |
| C-C | NCC[C]=O + [CH2]CO | 86.8 |
| C-C | [CH2]C(=O)CCN + [CH2]O | 83.3 |
| C-O | [CH2]CC(=O)CCN + [OH] | 96.2 |
| N-H | [NH]CCC(=O)CCO + [H] | 100.9 |
| C-H | N[CH]CC(=O)CCO + [H] | 92.2 |
| C-H | NC[CH]C(=O)CCO + [H] | 93.3 |
| C-H | NCCC(=O)[CH]CO + [H] | 94.0 |
| C-H | NCCC(=O)C[CH]O + [H] | 94.7 |
| O-H | NCCC(=O)CC[O] + [H] | 107.5 |

**NCC(N)C(=O)OCCO**

| bond | radicals formed | bond dissociation enthalpy (kcal/mol) |
| --- | --- | --- |
| C-N | [NH2] + [CH2]C(N)C(=O)OCCO | 87.4 |
| C-C | [CH2]N + N[CH]C(=O)OCCO | 64.5 |
| C-N | NC[CH]C(=O)OCCO + [NH2] | 82.5 |
| C-C | N[CH]CN + O=[C]OCCO | 85.6 |
| C-O | NCC(N)[C]=O + [O]CCO | 98.7 |
| C-C | [CH2]OC(=O)C(N)CN + [CH2]O | 87.4 |
| C-O | [CH2]COC(=O)C(N)CN + [OH] | 95.5 |
| N-H | [NH]CC(N)C(=O)OCCO + [H] | 99.7 |
| C-H | N[CH]C(N)C(=O)OCCO + [H] | 91.1 |
| C-H | NC[C](N)C(=O)OCCO + [H] | 77.8 |
| N-H | [NH]C(CN)C(=O)OCCO + [H] | 99.2 |
| C-H | NCC(N)C(=O)O[CH]CO + [H] | 100.3 |
| C-H | NCC(N)C(=O)OC[CH]O + [H] | 92.0 |
| O-H | NCC(N)C(=O)OCC[O] + [H] | 107.0 |

**COP(=O)(OC)OCP(C)C**

| bond | radicals formed | bond dissociation enthalpy (kcal/mol) |
| --- | --- | --- |
| C-O | [CH3] + COP([O])(=O)OCP(C)C | 91.5 |
| O-P | C[O] + CO[P](=O)OCP(C)C | 112.0 |
| O-P | CO[P](=O)OC + CP(C)C[O] | 105.6 |
| C-O | COP([O])(=O)OC + [CH2]P(C)C | 85.6 |
| C-P | [CH2]OP(=O)(OC)OC + C[P]C | 72.3 |
| C-P | COP(=O)(OC)OC[P]C + [CH3] | 76.4 |
| C-H | [CH2]OP(=O)(OC)OCP(C)C + [H] | 99.4 |
| C-H | COP(=O)(OC)O[CH]P(C)C + [H] | 95.8 |
| C-H | [CH2]P(C)COP(=O)(OC)OC + [H] | 98.3 |

**CCc1cccc(Cc2ccccc2)n1**

| bond | radicals formed | bond dissociation enthalpy (kcal/mol) |
| --- | --- | --- |
| C-C | [CH3] + [CH2]c1cccc(Cc2ccccc2)n1 | 78.9 |
| C-C | [CH2]C + [c]1cccc(Cc2ccccc2)n1 | 99.1 |
| C-C | CCc1ccc[c]n1 + [CH2]c1ccccc1 | 87.1 |
| C-C | [CH2]c1cccc(CC)n1 + [c]1ccccc1 | 92.2 |
| C-H | [CH2]Cc1cccc(Cc2ccccc2)n1 + [H] | 101.9 |
| C-H | C[CH]c1cccc(Cc2ccccc2)n1 + [H] | 87.6 |
| C-H | CCc1[c]ccc(Cc2ccccc2)n1 + [H] | 113.1 |
| C-H | CCc1c[c]cc(Cc2ccccc2)n1 + [H] | 111.7 |
| C-H | CCc1cc[c]c(Cc2ccccc2)n1 + [H] | 113.2 |
| C-H | CCc1cccc([CH]c2ccccc2)n1 + [H] | 81.9 |
| C-H | CCc1cccc(Cc2[c]cccc2)n1 + [H] | 112.4 |
| C-H | CCc1cccc(Cc2c[c]ccc2)n1 + [H] | 112.4 |
| C-H | CCc1cccc(Cc2cc[c]cc2)n1 + [H] | 112.8 |

**Brc1ccc2ccc(C3CC3)cc2n1**

| bond | radicals formed | bond dissociation enthalpy (kcal/mol) |
| --- | --- | --- |
| C-Br | [Br] + [c]1ccc2ccc(C3CC3)cc2n1 | 77.0 |
| C-C | Brc1ccc2cc[c]cc2n1 + [CH]1CC1 | 113.3 |
| C-H | Brc1[c]cc2ccc(C3CC3)cc2n1 + [H] | 114.4 |
| C-H | Brc1c[c]c2ccc(C3CC3)cc2n1 + [H] | 112.5 |
| C-H | Brc1ccc2[c]cc(C3CC3)cc2n1 + [H] | 112.8 |
| C-H | Brc1ccc2c[c]c(C3CC3)cc2n1 + [H] | 112.3 |
| C-H | Brc1ccc2ccc([C]3CC3)cc2n1 + [H] | 96.9 |
| C-H | Brc1ccc2ccc(C3[CH]C3)cc2n1 + [H] | 108.2 |
| C-H | Brc1ccc2ccc(C3CC3)[c]c2n1 + [H] | 114.8 |

**COc1nn[nH]c1N**

| bond | radicals formed | bond dissociation enthalpy (kcal/mol) |
| --- | --- | --- |
| C-O | [CH3] + Nc1[nH]nnc1[O] | 55.1 |
| C-O | C[O] + Nc1[c]nn[nH]1 | 108.0 |
| C-N | COc1[c][nH]nn1 + [NH2] | 111.1 |
| C-H | [CH2]Oc1nn[nH]c1N + [H] | 98.6 |
| N-H | COC1=C(N)[N]N=N1 + [H] | 81.0 |
| N-H | COc1nn[nH]c1[NH] + [H] | 79.8 |